Reaction thermochemistry, calculated (isolated molecules, 298.15 K, ±3 kJ/mol)

reaction	reaction enthalpy (kJ/mol)
CS(=O)(=O)c1cnccc1C(N)=O + methane, C = Cc1ccncc1S(C)(=O)=O + formamide, NC=O	25
CS(=O)(=O)c1cnccc1C(N)=O + nitric acid, O[N+](=O)[O-] = CS(=O)(=O)c1cncc([N+](=O)[O-])c1C(N)=O + water, O	-90
CS(=O)(=O)c1cnccc1C(N)=O + water, O = CS(=O)(=O)c1cnccc1C(=O)O + ammonia, N	16
CS(=O)(=O)c1cnccc1C(N)=O + chlorine, ClCl = CS(=O)(=O)c1cnc(Cl)cc1C(N)=O + hydrogen chloride, Cl	-125
CS(=O)(=O)c1cnccc1C(N)=O + nitric acid, O[N+](=O)[O-] = CS(=O)(=O)c1cnc([N+](=O)[O-])cc1C(N)=O + water, O	-109
CS(=O)(=O)c1cnccc1C(N)=O + chlorine, ClCl = CS(=O)(=O)c1cncc(Cl)c1C(N)=O + hydrogen chloride, Cl	-110
CS(=O)(=O)c1cnccc1C(N)=O + chlorine, ClCl = NC(=O)c1ccncc1S(=O)(=O)CCl + hydrogen chloride, Cl	-97
OC1C=COC=C1 + hydrogen, [H][H] = OC1C=COCC1	-101
OC1C=COC=C1 + hydrogen bromide, Br = OC1C=COCC1Br	-50
OC1C=COC=C1 + hydrogen chloride, Cl = OC1C=COC(Cl)C1	-51
OC1C=COC=C1 = O=c1ccocc1 + hydrogen, [H][H]	19
OC1C=COC=C1 + chlorine, ClCl = OC1(Cl)C=COC=C1 + hydrogen chloride, Cl	-139
OC1C=COC=C1 + hydrogen bromide, Br = OC1C=COC(Br)C1	-52
OC1C=COC=C1 + water, O = OC1C=COCC1O	-29
OC1C=COC=C1 + hydrogen chloride, Cl = OC1C=COCC1Cl	-42
Oc1ccc2ccc(C3CC3)cc2n1 + chlorine, ClCl = Oc1ccc2c(Cl)cc(C3CC3)cc2n1 + hydrogen chloride, Cl	-124
Oc1ccc2ccc(C3CC3)cc2n1 + nitric acid, O[N+](=O)[O-] = O=[N+]([O-])c1c(C2CC2)ccc2ccc(O)nc12 + water, O	-104
Oc1ccc2ccc(C3CC3)cc2n1 + chlorine, ClCl = Oc1ccc2ccc(C3(Cl)CC3)cc2n1 + hydrogen chloride, Cl	-117
Oc1ccc2ccc(C3CC3)cc2n1 + chlorine, ClCl = Oc1ccc2ccc(C3CC3Cl)cc2n1 + hydrogen chloride, Cl	-117
Oc1ccc2ccc(C3CC3)cc2n1 + hydrogen, [H][H] = CCCc1ccc2ccc(O)nc2c1	-149
Oc1ccc2ccc(C3CC3)cc2n1 + nitric acid, O[N+](=O)[O-] = O=[N+]([O-])c1cc2ccc(O)nc2cc1C1CC1 + water, O	-114
Oc1ccc2ccc(C3CC3)cc2n1 + chlorine, ClCl = Oc1cc(Cl)c2ccc(C3CC3)cc2n1 + hydrogen chloride, Cl	-122
Oc1ccc2ccc(C3CC3)cc2n1 + hydrogen, [H][H] = CC(C)c1ccc2ccc(O)nc2c1	-153
CC(C)c1ccccc1C(C)C + chlorine, ClCl = CC(C)c1cccc(Cl)c1C(C)C + hydrogen chloride, Cl	-111
CC(C)c1ccccc1C(C)C + chlorine, ClCl = CC(C)c1ccc(Cl)cc1C(C)C + hydrogen chloride, Cl	-126
CC(C)c1ccccc1C(C)C + methane, C = ethane, CC + CCc1ccccc1C(C)C	12
CC(C)c1ccccc1C(C)C + nitric acid, O[N+](=O)[O-] = CC(C)c1cccc([N+](=O)[O-])c1C(C)C + water, O	-107
CC(C)c1ccccc1C(C)C + chlorine, ClCl = CC(C)c1ccccc1C(C)CCl + hydrogen chloride, Cl	-123
CC(C)c1ccccc1C(C)C + methane, C = propane, CCC + Cc1ccccc1C(C)C	11
CC(C)c1ccccc1C(C)C + chlorine, ClCl = CC(C)c1ccccc1C(C)(C)Cl + hydrogen chloride, Cl	-122
CC(C)c1ccccc1C(C)C + nitric acid, O[N+](=O)[O-] = CC(C)c1ccc([N+](=O)[O-])cc1C(C)C + water, O	-134
C#CCOc1cccc(OC)c1 + methane, C = propyne, C#CC + COc1cccc(OC)c1	2
C#CCOc1cccc(OC)c1 + chlorine, ClCl = C#CC(Cl)Oc1cccc(OC)c1 + hydrogen chloride, Cl	-117
C#CCOc1cccc(OC)c1 + chlorine, ClCl = C#CCOc1cccc(OCCl)c1 + hydrogen chloride, Cl	-127
C#CCOc1cccc(OC)c1 + nitric acid, O[N+](=O)[O-] = C#CCOc1ccc([N+](=O)[O-])c(OC)c1 + water, O	-107
C#CCOc1cccc(OC)c1 + chlorine, ClCl = C#CCOc1cc(OC)ccc1Cl + hydrogen chloride, Cl	-114
C#CCOc1cccc(OC)c1 + nitric acid, O[N+](=O)[O-] = C#CCOc1cc(OC)cc([N+](=O)[O-])c1 + water, O	-129
C#CCOc1cccc(OC)c1 + chlorine, ClCl = C#CCOc1cccc(OC)c1Cl + hydrogen chloride, Cl	-103
C#CCOc1cccc(OC)c1 + methane, C = acetylene, C#C + CCOc1cccc(OC)c1	10
COC(=O)COC(=O)C(N)N + chlorine, ClCl = COC(=O)C(Cl)OC(=O)C(N)N + hydrogen chloride, Cl	-103
COC(=O)COC(=O)C(N)N + water, O = COC(=O)CO + NC(N)C(=O)O	5
COC(=O)COC(=O)C(N)N + chlorine, ClCl = COC(=O)COC(=O)C(N)(N)Cl + hydrogen chloride, Cl	-138
COC(=O)COC(=O)C(N)N + water, O = methanol, CO + NC(N)C(=O)OCC(=O)O	26
COC(=O)COC(=O)C(N)N + methane, C = COC(=O)C(N)N + methyl acetate, COC(C)=O	11
COC(=O)COC(=O)C(N)N + methane, C = CC(N)N + COC(=O)COC=O	37
CCCSCC + chlorine, ClCl = CCSCCCCl + hydrogen chloride, Cl	-122
CCCSCC + hydrogen peroxide, OO = CCCS(=O)CC + water, O	-223
CCCSCC + methane, C = ethane, CC + CCSCC	12
CCCSCC + chlorine, ClCl = CCCSC(C)Cl + hydrogen chloride, Cl	-129
CC(C=O)CS + hydrogen peroxide, OO = CC(CS)C(=O)O + water, O	-368
CC(C=O)CS + chlorine, ClCl = CC(Cl)(C=O)CS + hydrogen chloride, Cl	-128
CC(C=O)CS + methanol, CO = COC(O)C(C)CS	-53
CC(C=O)CS + methane, C = CC(C)C=O + methanethiol, CS	16
CC(C=O)CS + chlorine, ClCl = O=CC(CS)CCl + hydrogen chloride, Cl	-113
CC(C=O)CS + hydrogen cyanide, C#N = CC(CS)C(O)C#N	-58
CC(C=O)CS + hydroxylamine, NO = CC(C=NO)CS + water, O	-52
CC(C=O)CS + methylamine, CN = CN=CC(C)CS + water, O	-23